## Acidities (computed, gas phase, 298.15 K, ±2 kJ/mol)

### CC(C)C(N)C(=O)OCCc1ccccc1

ion formed,atom,deprotonation enthalpy (kJ/mol)
CC(C)[C-](N)C(=O)OCCc1ccccc1,C,1541.3
CC(C)C([NH-])C(=O)OCCc1ccccc1,N,1601.7

### CC(C)C(N)C(=O)OCCl

ion formed,atom,deprotonation enthalpy (kJ/mol)
CC(C)[C-](N)C(=O)OCCl,C,1502.4
CC(C)C([NH-])C(=O)OCCl,N,1588.7

### CC(C)C(N)C(=O)OCN

ion formed,atom,deprotonation enthalpy (kJ/mol)
CC(C)[C-](N)C(=O)OCN,C,1553.3
CC(C)C([NH-])C(=O)OCN,N,1603.9

### CC(C)C(N)C(=O)OCN(C)C

ion formed,atom,deprotonation enthalpy (kJ/mol)
CC(C)C([NH-])C(=O)OCN(C)C,N,1612.9

### CC(C)C(N)C(=O)OC[N+](=O)[O-]

ion formed,atom,deprotonation enthalpy (kJ/mol)
CC(C)C(N)C(=O)O[CH-][N+](=O)[O-],C,1467.7
CC(C)[C-](N)C(=O)OC[N+](=O)[O-],C,1488.1
CC(C)C([NH-])C(=O)OC[N+](=O)[O-],N,1568.9

### CC(C)COC(=O)C(N)Br

ion formed,atom,deprotonation enthalpy (kJ/mol)
CC(C)COC(=O)[C-](N)Br,C,1534.8

### CC(C)COC(=O)C(N)C#N

ion formed,atom,deprotonation enthalpy (kJ/mol)
CC(C)COC(=O)[C-](N)C#N,C,1424.5
CC(C)COC(=O)C([NH-])C#N,N,1544.0

### CC(C)COC(=O)C(N)C(=O)O

ion formed,atom,deprotonation enthalpy (kJ/mol)
CC(C)COC(=O)C(N)C(=O)[O-],O,1387.7
CC(C)COC(=O)[C-](N)C(=O)O,C,1434.0